## Computed conformers (gas phase, atoms numbered as in the SMILES, hydrogens last, ±0.4 kJ/mol)

### COCNS(=O)(=O)CC(C)C

| conformer | shape | relative energy (kJ/mol) |
| --- | --- | --- |
| 1 | C1-O2-C3-N4 179°; O2-C3-N4-S5 79°; C3-N4-S5-O6 41°; N4-S5-C8-C9 174°; S5-C8-C9-C10 73° | 0.0 |
| 2 | C1-O2-C3-N4 179°; O2-C3-N4-S5 -77°; C3-N4-S5-O6 -43°; N4-S5-C8-C9 169°; S5-C8-C9-C10 -170° | 0.2 |
| 3 | C1-O2-C3-N4 179°; O2-C3-N4-S5 -78°; C3-N4-S5-O6 -42°; N4-S5-C8-C9 81°; S5-C8-C9-C10 177° | 0.4 |
| 4 | C1-O2-C3-N4 71°; O2-C3-N4-S5 -96°; C3-N4-S5-O6 -5°; N4-S5-C8-C9 -170°; S5-C8-C9-C10 170° | 0.6 |
| 5 | C1-O2-C3-N4 -69°; O2-C3-N4-S5 -74°; C3-N4-S5-O6 -172°; N4-S5-C8-C9 172°; S5-C8-C9-C10 69° | 1.2 |

### Nc1ccc(COC(=O)/C=C/[N+](=O)[O-])cc1

| conformer | shape | relative energy (kJ/mol) |
| --- | --- | --- |
| 1 | H17-N1-C2-C3 -26°; C4-C5-C6-O7 82°; C5-C6-O7-C8 85°; C6-O7-C8-O9 3°; O7-C8-C10-C11 -178° | 0.0 |
| 2 | H17-N1-C2-C3 -158°; C4-C5-C6-O7 80°; C5-C6-O7-C8 82°; C6-O7-C8-O9 3°; O7-C8-C10-C11 179° | 0.0 |
| 3 | H17-N1-C2-C3 26°; C4-C5-C6-O7 -95°; C5-C6-O7-C8 85°; C6-O7-C8-O9 4°; O7-C8-C10-C11 4° | 1.6 |
| 4 | H17-N1-C2-C3 -26°; C4-C5-C6-O7 -97°; C5-C6-O7-C8 84°; C6-O7-C8-O9 4°; O7-C8-C10-C11 8° | 1.9 |
| 5 | H17-N1-C2-C3 -158°; C4-C5-C6-O7 -90°; C5-C6-O7-C8 179°; C6-O7-C8-O9 0°; O7-C8-C10-C11 -180° | 3.2 |

### c1cc2[nH]nnc2c2c1CCCC2

| conformer | shape | relative energy (kJ/mol) |
| --- | --- | --- |
| 1 | differs in other angles | 0.0 |
| 2 | differs in other angles | 13.6 |

### Cc1ccc([C@@H]2N[C@@H]2CC(=O)O)cc1

| conformer | shape | relative energy (kJ/mol) |
| --- | --- | --- |
| 1 | C4-C5-C6-N7 164°; N7-C8-C9-C10 -155°; C8-C9-C10-O11 -3°; C9-C10-O12-H25 -180° | 0.0 |
| 2 | C4-C5-C6-N7 173°; N7-C8-C9-C10 58°; C8-C9-C10-O11 135°; C9-C10-O12-H25 8°; hydrogen bond O12-H···N7 1.86 Å | 1.6 |
| 3 | C4-C5-C6-N7 175°; N7-C8-C9-C10 84°; C8-C9-C10-O11 12°; C9-C10-O12-H25 -179° | 1.6 |
| 4 | C4-C5-C6-N7 177°; N7-C8-C9-C10 74°; C8-C9-C10-O11 -143°; C9-C10-O12-H25 179° | 5.7 |
| 5 | C4-C5-C6-N7 -8°; N7-C8-C9-C10 -153°; C8-C9-C10-O11 166°; C9-C10-O12-H25 -179° | 6.4 |

### Cc1ccc([C@@H]2N[C@H]2CC(=O)O)cc1

| conformer | shape | relative energy (kJ/mol) |
| --- | --- | --- |
| 1 | C4-C5-C6-N7 123°; N7-C8-C9-C10 156°; C8-C9-C10-O11 1°; C9-C10-O12-H25 -180° | 0.0 |
| 2 | C4-C5-C6-N7 36°; N7-C8-C9-C10 157°; C8-C9-C10-O11 1°; C9-C10-O12-H25 -180° | 0.3 |
| 3 | C4-C5-C6-N7 12°; N7-C8-C9-C10 160°; C8-C9-C10-O11 -4°; C9-C10-O12-H25 180° | 2.8 |
| 4 | C4-C5-C6-N7 -68°; N7-C8-C9-C10 -84°; C8-C9-C10-O11 -17°; C9-C10-O12-H25 179° | 3.0 |
| 5 | C4-C5-C6-N7 -51°; N7-C8-C9-C10 159°; C8-C9-C10-O11 129°; C9-C10-O12-H25 -178° | 6.3 |

### CC(=O)[C@@H]1O[C@@H]1c1ccccc1

| conformer | shape | relative energy (kJ/mol) |
| --- | --- | --- |
| 1 | C1-C2-C4-O5 3°; O5-C6-C7-C8 40° | 0.0 |
| 2 | C1-C2-C4-O5 174°; O5-C6-C7-C8 -10° | 4.6 |
| 3 | C1-C2-C4-O5 167°; O5-C6-C7-C8 171° | 4.6 |